**Geometry, computed (gas phase, Å, at the energy minimum)**

27
C9H15ClOS
C 1.0537 -0.1965 1.2035
C 1.5968 -1.0252 0.0414
C -0.5360 -0.7594 -1.1785
H -3.0845 0.8030 0.4577
Cl -0.9946 -1.8654 1.8274
H -3.7972 0.0470 -2.0336
H 2.8010 2.5700 1.3038
O 1.3581 1.1837 1.0721
C 2.7149 1.4874 1.3140
S -1.4770 -0.2578 -2.6530
H 1.4624 -0.5699 2.1493
C -2.8557 0.4546 -1.6756
H -2.9537 -0.9011 0.0083
H 1.3597 -1.2619 -2.0927
H -0.8061 0.4513 2.0524
C 0.9713 -0.6257 -1.2971
C -1.0753 0.1298 -0.0672
H 3.3709 1.0746 0.5451
H -0.7849 -1.7987 -0.9530
C -2.5861 0.1016 -0.2125
H 3.0324 1.1097 2.2904
H 1.3851 -2.0756 0.2500
C -0.4750 -0.2359 1.2776
H -0.7254 1.1492 -0.2657
H -2.8610 1.5328 -1.8226
H 2.6818 -0.9283 0.0030
H 1.2245 0.4069 -1.5447

Structure: CO[C@@H]1CC[C@@H]2SCC[C@H]2[C@H]1Cl